## Heats of reaction, calculated (gas phase, 298.15 K, ±0.6 kcal/mol)

reaction: type; ΔH (kcal/mol)
O=C(O)c1nn[nH]n1 -> c1nn[nH]n1 + O=C=O: loss of carbon dioxide; -11.1
O=C(O)c1nn[nH]n1 + CO -> COC(=O)c1nn[nH]n1 + O: esterification with methanol; -5.5
O=C(O)c1nn[nH]n1 + CN -> CNC(=O)c1nn[nH]n1 + O: condensation of the acid with methylamine; -11.8
O=C(O)c1nnc(C(O)c2ccoc2)o1 + O[N+](=O)[O-] -> O=C(O)c1nnc(C(O)c2coc([N+](=O)[O-])c2)o1 + O: nitration of the aromatic ring with nitric acid; -24.4
O=C(O)c1nnc(C(O)c2ccoc2)o1 -> O=C(O)c1nnc(C(=O)c2ccoc2)o1 + [H][H]: loss of hydrogen from the alcohol; 13.7
O=C(O)c1nnc(C(O)c2ccoc2)o1 + CN -> CNC(=O)c1nnc(C(O)c2ccoc2)o1 + O: condensation of the acid with methylamine; -12.6
O=C(O)c1nnc(C(O)c2ccoc2)o1 + C -> Cc1nnc(C(=O)O)o1 + OCc1ccoc1: exchange of groups with methane; 0.6
O=C(O)c1nnc(O)s1 + CN -> CNC(=O)c1nnc(O)s1 + O: condensation of the acid with methylamine; -11.5
O=C(O)c1nnc(O)s1 -> Oc1nncs1 + O=C=O: loss of carbon dioxide; -6.5
O=C(O)c1nnc(O)s1 + C -> Cc1nnc(O)s1 + O=CO: exchange of groups with methane; 4.4
O=C(O)c1nnc(O)s1 + CO -> COC(=O)c1nnc(O)s1 + O: esterification with methanol; -3.9
O=C(O)c1nnc[nH]1 + C -> Cc1nnc[nH]1 + O=CO: exchange of groups with methane; 6.5
O=C(O)c1nnc[nH]1 + CN -> CNC(=O)c1nnc[nH]1 + O: condensation of the acid with methylamine; -11.9
O=C(O)c1nnc[nH]1 -> c1nnc[nH]1 + O=C=O: loss of carbon dioxide; -4.4
O=C(O)c1nnc[nH]1 + CO -> COC(=O)c1nnc[nH]1 + O: esterification with methanol; -3.7